Conformers, computed (gas phase, atoms numbered as in the SMILES, hydrogens last, machine-learned potential, ±0.1 kcal/mol)

C[C@]1(B(O)O)OCC[C@@H]2CCN[C@@H]21

conformer: shape | relative energy (kcal/mol)
1: C1-C2-B3-O4 92°; C2-B3-O4-H17 -175°; C2-B3-O5-H18 -4°; C1 on C2 equatorial; B3 on C2 axial; C10 on C9 equatorial; N12 on C13 axial | 0.00
2: C1-C2-B3-O4 89°; C2-B3-O4-H17 -174°; C2-B3-O5-H18 175°; C1 on C2 equatorial; B3 on C2 axial; C10 on C9 equatorial; N12 on C13 axial | 5.91

CSCC(=O)CCc1ccccc1

1: C1-S2-C3-C4 60°; S2-C3-C4-O5 -108°; C3-C4-C6-C7 -152°; C4-C6-C7-C8 64°; C6-C7-C8-C9 -111° | 0.00
2: C1-S2-C3-C4 68°; S2-C3-C4-O5 -102°; C3-C4-C6-C7 105°; C4-C6-C7-C8 -61°; C6-C7-C8-C9 -80° | 1.34
3: C1-S2-C3-C4 69°; S2-C3-C4-O5 -95°; C3-C4-C6-C7 -165°; C4-C6-C7-C8 -179°; C6-C7-C8-C9 -81° | 1.73
4: C1-S2-C3-C4 65°; S2-C3-C4-O5 -106°; C3-C4-C6-C7 153°; C4-C6-C7-C8 -72°; C6-C7-C8-C9 92° | 1.99

C1CC1[C@@H]1CC[C@H](C2CC2)CC1

1: C2-C3-C4-C5 -153°; C6-C7-C8-C9 152°; C3 on C4 equatorial; C8 on C7 axial | 0.00
2: C2-C3-C4-C5 -29°; C6-C7-C8-C9 153°; C3 on C4 equatorial; C8 on C7 axial | 1.62

NCCC(=O)/N=C\C=O

1: H10-N1-C2-C3 175°; N1-C2-C3-C4 -55°; C2-C3-C4-O5 142°; C3-C4-N6-C7 113°; N6-C7-C8-O9 -175° | 0.00
2: H10-N1-C2-C3 84°; N1-C2-C3-C4 -58°; C2-C3-C4-O5 -20°; C3-C4-N6-C7 -101°; N6-C7-C8-O9 -176° | 0.61
3: H10-N1-C2-C3 171°; N1-C2-C3-C4 -63°; C2-C3-C4-O5 -69°; C3-C4-N6-C7 -115°; N6-C7-C8-O9 177° | 0.93
4: H10-N1-C2-C3 69°; N1-C2-C3-C4 175°; C2-C3-C4-O5 -1°; C3-C4-N6-C7 107°; N6-C7-C8-O9 179° | 2.98
5: H10-N1-C2-C3 70°; N1-C2-C3-C4 -179°; C2-C3-C4-O5 80°; C3-C4-N6-C7 -114°; N6-C7-C8-O9 -179° | 3.80